Computed reaction enthalpies from bond strengths (gas phase, 298.15 K, bond dissociation enthalpies in kJ/mol, ±2 kJ/mol):

C=C(C=CC1CO1)B(O)O + hydrogen chloride, Cl -> chlorooxirane, ClC1CO1 + C=CC(=C)B(O)O: ΔH 46 kJ/mol
  broken: C-C in C=C(C=CC1CO1)B(O)O 442, Cl-H in hydrogen chloride, Cl 431
  formed: C-Cl in chlorooxirane, ClC1CO1 373, C-H in C=CC(=C)B(O)O 454